Geometry, calculated (gas phase, Å, at the energy minimum)

O=C(O)C/C=N/OC(=O)CCC(=O)O, C7H9NO6:

23
C7H9NO6
H -1.295 0.482 -3.919
C -2.455 -1.262 -3.679
C -1.272 -0.414 -3.295
H -0.550 -0.368 2.763
O -3.374 -1.547 -2.960
H -0.231 1.308 2.348
O -2.368 -1.664 -4.960
H -2.186 0.423 -1.426
C 1.434 0.296 3.286
O 2.199 2.276 2.146
H 1.155 0.483 4.323
H 1.936 -0.669 3.254
C 0.568 -0.116 0.990
H 4.179 1.902 3.196
C 2.423 1.357 2.889
N -0.277 -0.314 -1.152
H -0.350 -0.943 -3.528
O 1.601 -0.605 0.649
C 0.213 0.316 2.391
O 3.611 1.181 3.496
O -0.503 0.120 0.175
C -1.306 -0.048 -1.851
H -3.155 -2.195 -5.136

Rotational constants (GHz): 2.623, 0.197, 0.193

O=C(O)C/C=N\OC(=O)CCC(=O)O, C7H9NO6:

23
C7H9NO6
H 2.115 1.784 -2.358
C -0.701 -1.439 1.605
C 2.638 0.372 -0.831
H -0.682 0.685 1.226
O -0.664 0.585 -1.816
O -3.597 -0.688 1.688
H -1.495 0.171 2.727
H 1.529 0.148 -2.687
C -1.318 -0.068 1.677
H 2.730 1.121 -0.046
H -1.470 0.788 -1.303
C 2.148 -0.921 -0.228
H 3.616 0.177 -1.262
C -2.649 -0.069 0.972
O -2.868 0.405 -0.116
H -4.405 -0.675 1.159
N 0.407 -1.770 1.067
O 2.609 -2.008 -0.382
H -1.230 -2.272 2.051
O 1.033 -0.632 0.521
C 0.351 1.287 -1.309
C 1.679 0.893 -1.909
O 0.224 2.124 -0.448

Rotational constants (GHz): 1.051, 0.511, 0.384

CCC(C)(C)B(O)O, C5H13BO2:

21
C5H13BO2
O -0.802 0.490 -2.209
H -1.274 -1.464 -0.445
H -1.501 0.356 2.010
H 2.082 0.921 0.772
H -0.481 -1.741 1.096
C 1.349 -1.171 -0.781
H -2.234 0.692 0.441
H 1.664 -1.945 -0.078
C -1.881 -0.105 1.099
B -0.048 0.903 -1.150
H 1.418 -0.314 1.830
C 1.150 0.451 1.097
H -2.747 -0.707 1.374
H 2.247 -0.677 -1.157
H 0.553 1.203 1.615
H 0.853 -1.655 -1.622
H -1.008 1.216 -2.801
C -0.824 -0.958 0.411
H 0.799 2.452 -0.323
O 0.278 2.231 -1.096
C 0.407 -0.179 -0.083

Rotational constants (GHz): 2.135, 1.678, 1.514

O=S(=O)(Nc1nnccc1F)[C@@H]1C[C@@H]1C[C@@H](O)OC(F)(F)F, C10H11F4N3O4S:

33
C10H11F4N3O4S
C 0.192 -1.533 -2.541
O -0.362 -0.903 0.771
N -1.750 0.687 3.949
C -1.040 2.034 -1.725
C 0.029 0.415 5.363
F 2.698 -1.244 -1.191
C 2.532 -1.763 -2.413
O 1.508 -1.215 -3.071
F 3.641 -1.561 -3.100
H 0.838 1.215 -2.514
H -0.722 3.054 -1.871
S -1.217 0.163 0.359
H -1.680 -0.558 -2.453
O -0.345 -2.614 -3.214
C -0.677 -0.328 -2.805
C -0.922 0.850 2.927
H 0.304 -1.727 -1.473
F 2.380 -3.089 -2.240
C -0.137 0.917 -2.152
C -0.312 1.233 -0.682
H 2.031 0.566 4.523
H 0.527 1.666 -0.160
N -1.282 0.483 5.178
N -1.529 1.114 1.692
H 0.098 -3.414 -2.922
H -0.722 -0.182 -3.885
O -2.491 -0.096 -0.232
H -2.530 1.237 1.798
C 0.967 0.594 4.343
H 0.343 0.222 6.378
H -2.102 1.851 -1.802
F 1.268 1.091 2.068
C 0.465 0.836 3.097

Rotational constants (GHz): 0.463, 0.150, 0.131

O=S(=O)(Nc1nnccc1F)[C@@H]1C[C@@H]1C[C@H](O)OC(F)(F)F, C10H11F4N3O4S:

33
C10H11F4N3O4S
C -1.164 5.149 0.906
N 0.466 2.225 -0.545
F -0.176 4.802 -1.210
C -1.464 4.548 2.135
C -1.543 -4.106 -1.898
F -2.465 -4.318 -0.938
C -0.211 3.041 0.351
H 1.495 -1.939 1.671
F -1.560 -5.139 -2.719
S 0.200 0.584 -0.668
F -1.951 -3.028 -2.571
N -0.513 2.547 1.541
C 1.237 -2.485 -0.424
O -0.365 -3.592 0.898
H -1.299 -3.780 1.016
O 0.826 0.248 -1.907
H -0.911 -2.202 -0.516
H -1.974 5.099 2.911
C 1.548 -1.509 0.681
H 3.226 -0.164 1.291
O -1.180 0.308 -0.454
H 1.387 -2.038 -1.403
C -0.521 4.361 0.002
H 2.945 -0.297 -0.514
H 1.900 -3.347 -0.335
H 0.761 0.378 1.596
N -1.151 3.298 2.439
C 2.554 -0.415 0.486
O -0.312 -3.971 -1.399
C -0.181 -2.994 -0.340
H 0.717 2.625 -1.437
H -1.428 6.171 0.681
C 1.106 -0.062 0.671

Rotational constants (GHz): 0.541, 0.118, 0.114

CS(=O)(=O)c1cccc(C(=O)CCl)c1, C9H9ClO3S:

23
C9H9ClO3S
S 0.575 1.367 -2.080
H -2.918 0.535 1.415
O -0.697 2.026 -2.081
C -0.361 0.261 0.226
H -1.332 0.506 -0.180
C 0.773 0.586 -0.508
C 2.050 0.312 -0.032
H 0.345 0.443 -4.189
O 1.779 2.089 -2.368
C -0.213 -0.359 1.464
O -1.235 -1.147 3.442
H -0.374 -0.612 -2.938
C 0.479 0.006 -3.202
H 1.156 -1.118 2.913
H 2.910 0.602 -0.618
C 1.067 -0.643 1.946
C 2.191 -0.309 1.205
H 1.407 -0.556 -3.157
H -3.490 -0.685 2.586
Cl -3.122 -1.600 0.449
H 3.177 -0.523 1.591
C -1.382 -0.704 2.324
C -2.784 -0.476 1.791

Rotational constants (GHz): 0.859, 0.358, 0.279